Computed electron affinities of radicals (isolated molecules, 298.15 K, from a machine-learned potential, ±0.4 kcal/mol):

{"radical": "O=C[CH]CCF", "anion": "O=C[CH-]CCF", "electron_affinity_kcal_per_mol": 47.1}